# Conformers of CO[C@@]12NCN[C@@H]1CC[C@H](N(C)C)[C@@H]2F, calculated (gas phase, atoms numbered as in the SMILES, hydrogens last, ±0.4 kJ/mol)

conformer	shape	energy above the lowest (kJ/mol)
1	C1-O2-C3-N4 57°; C9-C10-N11-C12 -76°	0.0
2	C1-O2-C3-N4 46°; C9-C10-N11-C12 157°	0.6
3	C1-O2-C3-N4 59°; C9-C10-N11-C12 64°	1.1
4	C1-O2-C3-N4 47°; C9-C10-N11-C12 -61°	1.8
5	C1-O2-C3-N4 -40°; C9-C10-N11-C12 81°; O2 on C3 axial; N4 on C3 equatorial; N6 on C7 axial; N11 on C10 equatorial; F15 on C14 axial	5.1